Relaxed molecules: computed positions (Å); atoms in no particular order

{"atoms": ["H", "C", "O", "H", "H", "S", "H", "H", "H", "C", "H", "H", "C", "H", "C", "F"],
 "positions": [[-2.807, 0.233, -0.205], [1.347, 0.138, 0.381], [-0.925, 2.266, 0.207], [1.288, 0.99, 1.062], [1.359, -1.333, 1.961], [-0.775, 1.268, -0.881], [-0.705, -0.489, 0.698], [1.989, 0.426, -0.452], [-0.022, -0.988, -0.873], [-2.397, 0.554, -1.162], [-2.311, -0.281, -1.855], [2.973, -0.781, 1.461], [-0.046, -0.197, -0.122], [-3.017, 1.335, -1.591], [1.97, -1.023, 1.113], [2.076, -2.116, 0.259]]}

Bonds of each atom but hydrogen, with their lengths:
C2: H4 1.092, H8 1.090, C13 1.518, C15 1.507
O3: S6 1.484
S6: O3 1.484, C10 1.794, C13 1.804
C10: H1 1.089, S6 1.794, H11 1.089, H14 1.086
C13: C2 1.518, S6 1.804, H7 1.092, H9 1.091
C15: C2 1.507, H5 1.090, H12 1.089, F16 1.391
F16: C15 1.391

Double bond: O3=S6

SMILES: C[S@@](=O)CCCF

Atoms in the order of the SMILES: C10, S6, O3, C13, C2, C15, F16

---

{"atoms": ["N", "O", "C", "H", "H", "C", "H", "H", "H", "H", "C", "O", "H", "C", "O", "C", "H", "H", "H", "H", "B", "C", "H", "C"],
 "positions": [[1.589, -0.533, -0.013], [4.885, -1.977, 0.626], [-3.452, 0.516, -0.406], [-1.97, 1.23, -1.854], [-1.214, -0.487, 0.553], [-1.367, 0.497, 0.107], [1.829, -2.478, 1.22], [-2.005, -0.541, -1.807], [-4.256, 1.1, -0.843], [0.301, 1.394, 1.13], [-2.616, 1.167, 0.718], [2.753, -2.737, 1.31], [5.19, -2.755, 1.097], [0.973, 0.546, -0.708], [1.206, 0.774, -1.871], [-2.147, 0.362, -1.219], [3.439, 0.127, -0.631], [-0.211, 2.256, -0.341], [-2.866, 0.937, 1.752], [-2.568, 2.249, 0.593], [3.538, -1.848, 0.659], [2.866, -0.622, -0.079], [-3.841, -0.453, -0.097], [-0.058, 1.275, 0.107]]}

Bonds of each atom but hydrogen, with their lengths:
N1: C14 1.424, C22 1.282
O2: H13 0.959, B21 1.354
C3: H9 1.086, C11 1.545, C16 1.545, H23 1.089
C6: H5 1.091, C11 1.543, C16 1.544, C24 1.523
C11: C3 1.545, C6 1.543, H19 1.088, H20 1.090
O12: H7 0.964, B21 1.353
C14: N1 1.424, O15 1.208, C24 1.503
O15: C14 1.208
C16: C3 1.545, H4 1.090, C6 1.544, H8 1.087
B21: O2 1.354, O12 1.353, C22 1.581
C22: N1 1.282, H17 1.093, B21 1.581
C24: C6 1.523, H10 1.091, C14 1.503, H18 1.089

Double bonds: N1=C22, C14=O15

N1=C22 E: C14 and B21 on opposite sides

SMILES: O=C(CC1CCC1)/N=C/B(O)O

Atoms in the order of the SMILES: O15, C14, C24, C6, C11, C3, C16, N1, C22, B21, O2, O12